Calculated electron affinities of radicals (gas phase, 298.15 K, ±0.5 kcal/mol)

radical             anion                electron affinity (kcal/mol)
C[C](O)C(=O)OCC#N   C[C-](O)C(=O)OCC#N   37.7
CC([O])C(=O)OCC#N   CC([O-])C(=O)OCC#N   68.2
CC(O)C(=O)O[CH]C#N  CC(O)C(=O)O[CH-]C#N  46.6